Calculated conformers (gas phase, atoms numbered as in the SMILES, hydrogens last, ±0.1 kcal/mol)

COC[C@H]1C=CCC[C@H]1CC(=O)O:

conformer: shape, ΔE (kcal/mol)
1: C1-O2-C3-C4 -178°; O2-C3-C4-C5 160°; C8-C9-C10-C11 -166°; C9-C10-C11-O12 92°; C10-C11-O13-H29 2°; hydrogen bond O13-H···O2 1.74 Å, 0.00
2: C1-O2-C3-C4 178°; O2-C3-C4-C5 -70°; C8-C9-C10-C11 -174°; C9-C10-C11-O12 15°; C10-C11-O13-H29 -178°, 0.41
3: C1-O2-C3-C4 -177°; O2-C3-C4-C5 68°; C8-C9-C10-C11 -53°; C9-C10-C11-O12 108°; C10-C11-O13-H29 178°, 0.70
4: C1-O2-C3-C4 178°; O2-C3-C4-C5 -69°; C8-C9-C10-C11 -176°; C9-C10-C11-O12 -116°; C10-C11-O13-H29 -180°, 0.76
5: C1-O2-C3-C4 -177°; O2-C3-C4-C5 68°; C8-C9-C10-C11 -62°; C9-C10-C11-O12 -27°; C10-C11-O13-H29 177°, 0.88

COC[C@H]1C=CCC[C@H]1F:

1: C1-O2-C3-C4 176°; O2-C3-C4-C5 174°, 0.00
2: C1-O2-C3-C4 180°; O2-C3-C4-C5 61°, 1.26
3: C1-O2-C3-C4 -179°; O2-C3-C4-C5 -60°, 1.56
4: C1-O2-C3-C4 84°; O2-C3-C4-C5 63°, 2.76